**Reaction thermochemistry (calculated, gas phase, 298.15 K, machine-learned potential, ±3 kJ/mol)**

reaction,type,heat of reaction (kJ/mol),Gibbs energy of reaction (kJ/mol),log10 K
C=CC(OC(=O)CC1CO1)C1CCC1 + ClCl -> C=CC(Cl)(OC(=O)CC1CO1)C1CCC1 + Cl,chlorination of a saturated carbon,-117,-112,19.7
C=CC(OC(=O)CC1CO1)C1CCC1 + [H][H] -> C=CC(OC(=O)CC1CO1)C(C)CC,opening of the four-membered ring with hydrogen,-145,-113,19.7
C=CC(OC(=O)CC1CO1)C1CCC1 + O -> C=CC(O)C1CCC1 + O=C(O)CC1CO1,hydrolysis of the C(=O)-O bond,15,6,-1.1
C=CC(OC(=O)CC1CO1)C1CCC1 + Br -> CC(Br)C(OC(=O)CC1CO1)C1CCC1,addition of hydrogen bromide to the C=C bond,-84,-35,6.2